## Effects of one substituent, calculated (gas phase, 298.15 K, from a machine-learned potential, ±1.9 kJ/mol)

### Addition of methanol to the carbonyl group with CO

substituent                molecule                         product                             reaction enthalpy (kJ/mol)
H                          O=CCc1ccco1                      COC(O)Cc1ccco1                      -56.4
allyl                      C=CCC(=O)Cc1ccco1                C=CCC(O)(Cc1ccco1)OC                -47.0
hydroxymethyl              O=C(CO)Cc1ccco1                  COC(O)(CO)Cc1ccco1                  -44.9
4-(trifluoromethyl)phenyl  O=C(Cc1ccco1)c1ccc(C(F)(F)F)cc1  COC(O)(Cc1ccco1)c1ccc(C(F)(F)F)cc1  -44.0
benzyl                     O=C(Cc1ccccc1)Cc1ccco1           COC(O)(Cc1ccccc1)Cc1ccco1           -42.8
methyl                     CC(=O)Cc1ccco1                   COC(C)(O)Cc1ccco1                   -42.2
vinyl                      C=CC(=O)Cc1ccco1                 C=CC(O)(Cc1ccco1)OC                 -35.9

### Bond dissociation enthalpy

substituent      molecule                 product                           bond dissociation enthalpy (kJ/mol)
H                FN1CCNCC1                FN1C[CH]NCC1 + [H]                384.1
methyl           CN1CCN(F)CC1             CN1[CH]CN(F)CC1 + [H]             386.2
aminomethyl      NCN1CCN(F)CC1            NCN1[CH]CN(F)CC1 + [H]            386.6
methylthio       CSN1CCN(F)CC1            CSN1[CH]CN(F)CC1 + [H]            392.5
amino            NN1CCN(F)CC1             NN1[CH]CN(F)CC1 + [H]             393.8
methoxycarbonyl  COC(=O)N1CCN(F)CC1       COC(=O)N1[CH]CN(F)CC1 + [H]       394.7
ethynyl          C#CN1CCN(F)CC1           C#CN1[CH]CN(F)CC1 + [H]           395.5
acetyl           CC(=O)N1CCN(F)CC1        CC(=O)N1[CH]CN(F)CC1 + [H]        395.6
nitro            O=[N+]([O-])N1CCN(F)CC1  O=[N+]([O-])N1[CH]CN(F)CC1 + [H]  395.9
acetamido        CC(=O)NN1CCN(F)CC1       CC(=O)NN1[CH]CN(F)CC1 + [H]       397.1
cyano            N#CN1CCN(F)CC1           N#CN1[CH]CN(F)CC1 + [H]           401.3
fluoro           FN1CCN(F)CC1             FN1[CH]CN(F)CC1 + [H]             407.8

substituent       molecule              product                      bond dissociation enthalpy (kJ/mol)
trifluoromethoxy  O=C(COC(F)(F)F)C(O)O  O=C([CH]O)COC(F)(F)F + [OH]  334.0
chloro            O=C(CCl)C(O)O         O=C([CH]O)CCl + [OH]         336.0
propynyl          CC#CCC(=O)C(O)O       CC#CCC(=O)[CH]O + [OH]       338.3
4-pyridyl         O=C(Cc1ccncc1)C(O)O   O=C([CH]O)Cc1ccncc1 + [OH]   343.0
H                 CC(=O)C(O)O           CC(=O)[CH]O + [OH]           343.4
acetoxy           CC(=O)OCC(=O)C(O)O    CC(=O)OCC(=O)[CH]O + [OH]    345.6
aminomethyl       NCCC(=O)C(O)O         NCCC(=O)[CH]O + [OH]         346.0